**Geometry and vibrations (calculated, isolated molecules, Å, at the energy minimum)**

NCN([C@H](N)O)S(=O)(=O)[C@H]1SCCC[C@@H]1C(=O)Nc1ccccc1, C14H22N4O4S2

Vibrational wavenumbers, cm⁻¹: 19, 26, 31, 39, 52, 67, 82, 91, 103, 130, 147, 159, 184, 207, 210, 226, 249, 268, 279, 296, 310, 324, 329, 345, 356, 366, 394, 403, 414, 436, 460, 484, 515, 521, 565, 574, 580, 596, 625, 642, 693, 697, 705, 714, 746, 758, 771, 782, 832, 848, 852, 865, 880, 899, 902, 921, 929, 946, 981, 986, 1006, 1012, 1018, 1025, 1050, 1054, 1059, 1083, 1109, 1112, 1113, 1144, 1146, 1171, 1174, 1184, 1196, 1200, 1223, 1230, 1243, 1247, 1270, 1295, 1307, 1323, 1330, 1347, 1355, 1362, 1370, 1380, 1388, 1392, 1402, 1404, 1441, 1470, 1474, 1486, 1497, 1499, 1518, 1534, 1569, 1646, 1652, 1652, 1663, 1747, 3026, 3032, 3039, 3041, 3063, 3073, 3078, 3087, 3093, 3107, 3165, 3167, 3187, 3196, 3210, 3251, 3494, 3509, 3566, 3585, 3609, 3611
Zero-point energy: 990.3 kJ/mol
Entropy at 298.15 K (vibrations below 60 cm^-1 counted as 60): 674.4 J/(mol K)
Rotational constants (GHz): 0.298, 0.171, 0.129

46
NCN([C@H](N)O)S(=O)(=O)[C@H]1SCCC[C@@H]1C(=O)Nc1ccccc1
C -0.3342 -1.5482 1.1635
H 0.9062 1.6396 -0.2221
H -0.0410 0.7339 2.0502
H 0.4304 -5.5017 1.4773
H 2.1725 3.1377 -1.8058
H 0.8306 -2.0921 -3.8788
N 2.3569 2.1476 -1.7080
C 0.0368 -4.5692 1.0742
C -1.0100 4.4710 1.6973
H 2.0763 -2.2490 -2.8272
H 2.5924 0.9190 -3.1786
O 2.1108 -0.0318 0.8519
C 0.6413 -2.0934 0.1172
H -2.1100 -2.1170 2.2170
S 1.5040 -3.5917 0.6761
H -0.4970 -4.8002 0.1503
C 1.2461 -0.4268 -2.8591
C -2.3121 2.4306 0.3053
H 0.1899 2.9099 2.5496
H -2.8071 1.6405 -0.2330
H 0.2376 -1.3189 2.0643
H 0.3127 1.7917 -1.8787
O 2.3625 0.0518 -3.5570
H -2.3522 5.8105 0.6848
H -1.7143 -4.5381 2.3049
H -0.5010 5.2533 2.2421
C -1.4252 -2.5747 1.5006
C -2.0480 4.7835 0.8250
C -0.8792 -3.8765 2.0648
O 3.0496 -1.6201 -0.7999
H 3.0845 2.0412 -1.0107
N 1.2621 0.0192 -1.4538
C 1.1459 1.4535 -1.2625
C -0.6206 3.1515 1.8729
O -1.7985 -0.3385 -0.3045
H -0.3325 -3.6870 2.9906
C -1.0505 -0.3007 0.6552
H -3.5001 3.9907 -0.5383
H -2.0003 -2.7680 0.5926
S 1.9350 -0.8955 -0.2823
N -0.8125 0.8152 1.4085
H 0.3250 -0.0001 -3.2671
C -2.6898 3.7598 0.1389
C -1.2670 2.1257 1.1783
H 0.1401 -2.2888 -0.8318
N 1.1537 -1.8492 -2.9540

NCN([C@H](N)O)S(=O)(=O)[C@@H]1SCCC[C@@H]1C(=O)Nc1ccccc1, C14H22N4O4S2

Vibrational wavenumbers, cm⁻¹: 17, 24, 34, 45, 70, 89, 94, 101, 109, 124, 144, 160, 192, 197, 207, 218, 251, 274, 294, 298, 326, 344, 351, 364, 375, 392, 413, 418, 428, 436, 474, 486, 500, 514, 539, 549, 559, 593, 602, 625, 635, 671, 686, 702, 718, 741, 766, 767, 835, 845, 857, 867, 879, 882, 895, 903, 920, 925, 962, 984, 1005, 1010, 1017, 1020, 1042, 1052, 1063, 1076, 1080, 1110, 1135, 1142, 1147, 1168, 1172, 1173, 1193, 1200, 1215, 1242, 1249, 1266, 1277, 1291, 1303, 1308, 1332, 1344, 1350, 1357, 1357, 1370, 1394, 1398, 1399, 1416, 1440, 1456, 1476, 1476, 1487, 1497, 1509, 1535, 1579, 1649, 1653, 1680, 1681, 1734, 3023, 3032, 3034, 3069, 3075, 3083, 3084, 3088, 3110, 3132, 3156, 3165, 3186, 3196, 3210, 3257, 3491, 3516, 3596, 3603, 3639, 3761
Zero-point energy: 991.1 kJ/mol
Entropy at 298.15 K (vibrations below 60 cm^-1 counted as 60): 668.1 J/(mol K)
Rotational constants (GHz): 0.313, 0.150, 0.121

46
NCN([C@H](N)O)S(=O)(=O)[C@@H]1SCCC[C@@H]1C(=O)Nc1ccccc1
H -3.5038 1.3241 -3.2603
O -1.9580 -1.3528 -1.1846
H -0.3675 0.0444 4.2876
S -0.9385 -0.3527 -1.2959
H -1.8464 0.2467 -4.6467
H 0.8794 -2.6956 1.7883
C -2.1372 -0.1176 -3.6630
S 0.7014 -2.5592 -2.4173
C -0.5881 1.7153 -2.9150
H -2.1087 -1.2022 -3.6763
H -0.4199 1.8705 5.9350
H 2.2411 -1.8151 -0.1023
H 0.3770 -0.8029 2.3652
C 0.6879 -1.1349 -1.3239
H 1.1299 2.7392 -2.7857
C 1.7401 2.2069 2.7382
C 1.6982 3.2333 3.6775
H 0.0297 -4.7280 -1.8815
H -0.0088 -4.6287 0.6063
C 0.9285 3.1276 4.8285
C 1.2291 -1.4392 0.0787
O -1.5010 2.6396 -2.3617
C 0.2156 0.9414 4.1188
O 2.1088 0.7656 0.2764
C 0.1857 1.9716 5.0457
N 0.9710 -0.0446 2.0804
C 0.9894 1.0532 2.9615
C -0.1013 -3.7852 -1.3518
H -3.7880 -0.0968 -2.5018
C 0.5152 -3.8597 0.0357
N -3.4713 0.3192 -3.3670
C 0.4472 -2.5365 0.7981
N 0.7701 1.8490 -2.4723
H 0.8507 1.8268 -1.4606
H 2.3364 2.2932 1.8468
H 1.3228 -0.3831 -1.7957
N -1.0554 0.3336 -2.7570
H -1.1638 -3.5599 -1.2973
C 1.4657 -0.1167 0.8190
H 0.9061 3.9335 5.5475
O -0.8779 0.6874 -0.3005
H -1.5207 2.4695 -1.4118
H -0.6121 1.9051 -3.9857
H 1.5593 -4.1697 -0.0473
H -0.5981 -2.2423 0.9287
H 2.2800 4.1265 3.4989

CS(=O)(=O)[C@]1(C#N)c2c(ncc(Br)c2OC(F)(F)F)O[C@H]1N, C10H7BrF3N3O4S

Vibrational wavenumbers, cm⁻¹: 30, 36, 51, 63, 79, 98, 108, 118, 130, 151, 174, 184, 193, 205, 232, 256, 281, 296, 325, 348, 362, 376, 395, 405, 442, 472, 478, 490, 520, 545, 549, 556, 610, 618, 637, 654, 700, 712, 739, 771, 793, 816, 838, 909, 917, 953, 967, 979, 991, 996, 1049, 1114, 1176, 1192, 1214, 1220, 1232, 1263, 1282, 1289, 1322, 1326, 1360, 1368, 1402, 1437, 1449, 1454, 1460, 1490, 1613, 1634, 1676, 2284, 3065, 3081, 3168, 3196, 3201, 3522, 3618
Zero-point energy: 476.7 kJ/mol
Entropy at 298.15 K (vibrations below 60 cm^-1 counted as 60): 618.2 J/(mol K)
Rotational constants (GHz): 0.359, 0.181, 0.148

29
CS(=O)(=O)[C@]1(C#N)c2c(ncc(Br)c2OC(F)(F)F)O[C@H]1N
C -1.8038 -1.8761 -1.8137
Br -2.5235 -2.0659 -3.5328
H 2.0507 2.5955 1.3088
H 0.8526 3.9140 1.1655
C -2.2034 -2.7532 -0.8137
N -1.8201 -2.6528 0.4632
C -0.9139 -0.8409 -1.5047
C 0.5973 -0.1484 -3.1506
O 0.6414 2.2740 -1.0780
F 1.6452 -0.2172 -2.3379
S 0.0682 1.9974 0.1980
H 0.6344 2.6353 2.4059
C 1.8089 -0.0604 0.4382
H -0.9219 0.5624 2.2816
O -0.5996 -1.4394 1.9942
C 1.0033 2.8648 1.4127
F 0.5639 -1.2874 -3.8362
C -0.0766 -0.0886 2.0542
F 0.7531 0.8509 -3.9837
H -2.8777 -3.5626 -1.0559
O -0.5619 0.0699 -2.4690
H 0.5724 -0.0654 3.9523
C -0.5174 -0.7132 -0.1826
C 0.3842 0.2279 0.5885
C -1.0217 -1.6467 0.7305
H 1.7176 -0.5462 2.8657
N 2.9426 -0.2897 0.4357
N 0.9335 0.0744 3.0203
O -1.3282 2.1877 0.4433

CS(=O)(=O)[C@]1(C#N)c2c(ncc(Br)c2OC(F)(F)F)O[C@@H]1N, C10H7BrF3N3O4S

Vibrational wavenumbers, cm⁻¹: 40, 54, 68, 75, 89, 92, 106, 121, 133, 161, 167, 185, 192, 218, 237, 257, 287, 307, 325, 337, 359, 393, 398, 426, 430, 454, 487, 501, 519, 531, 553, 553, 608, 621, 635, 645, 669, 698, 735, 763, 794, 813, 859, 899, 934, 952, 962, 972, 985, 1000, 1074, 1130, 1180, 1203, 1208, 1224, 1251, 1260, 1281, 1293, 1304, 1319, 1352, 1362, 1390, 1446, 1454, 1459, 1471, 1496, 1621, 1641, 1666, 2291, 3061, 3072, 3168, 3186, 3197, 3521, 3622
Zero-point energy: 477.3 kJ/mol
Entropy at 298.15 K (vibrations below 60 cm^-1 counted as 60): 613.9 J/(mol K)
Rotational constants (GHz): 0.376, 0.182, 0.145

29
CS(=O)(=O)[C@]1(C#N)c2c(ncc(Br)c2OC(F)(F)F)O[C@@H]1N
H -2.4504 -2.3306 0.2288
C -1.5730 -0.9133 1.3439
C 0.6593 -1.2138 1.5540
C 2.8813 0.2065 1.0561
N -1.9472 2.4189 0.3944
H -1.8518 -0.2982 2.2005
H -3.2515 -1.9732 1.6309
C 2.1658 2.1681 -1.3204
O -0.5243 -1.8133 1.7870
S -0.9628 -0.5933 -1.4298
C 2.8657 -0.9724 1.7970
F 3.0605 3.1257 -1.1252
F 2.7701 1.1187 -1.8453
O -0.9387 -2.0226 -1.3266
H 3.7938 -1.3346 2.2171
C -2.5391 -0.0739 -2.0187
C -0.8741 0.0401 0.3092
F 1.2696 2.6324 -2.1679
C 0.5530 -0.0812 0.7478
H -2.6310 -0.5361 -2.9998
Br 4.4941 1.1497 0.9185
C 1.6861 0.6694 0.4935
H -3.3032 -0.4386 -1.3380
O 1.5310 1.8708 -0.1411
H -2.5488 1.0086 -2.0992
C -1.4446 1.3782 0.3580
O 0.0551 0.0875 -2.1631
N -2.7138 -1.5914 0.8679
N 1.7690 -1.6881 2.0707

O=C[C@H](/C=C\Oc1ccccc1)CC(=O)O, C12H12O4

Vibrational wavenumbers, cm⁻¹: 15, 28, 36, 47, 63, 92, 117, 140, 164, 240, 270, 284, 353, 418, 424, 431, 496, 511, 533, 545, 622, 629, 652, 676, 704, 725, 769, 780, 840, 850, 878, 898, 914, 943, 950, 982, 1002, 1017, 1037, 1039, 1051, 1098, 1128, 1137, 1172, 1179, 1187, 1226, 1240, 1261, 1292, 1317, 1324, 1353, 1361, 1406, 1418, 1441, 1461, 1492, 1530, 1641, 1647, 1713, 1777, 1819, 2951, 3064, 3074, 3121, 3173, 3187, 3193, 3195, 3204, 3209, 3215, 3772
Zero-point energy: 575.1 kJ/mol
Entropy at 298.15 K (vibrations below 60 cm^-1 counted as 60): 524.5 J/(mol K)
Rotational constants (GHz): 1.235, 0.200, 0.195

28
O=C[C@H](/C=C\Oc1ccccc1)CC(=O)O
O 3.7025 1.2554 1.4936
H 1.3691 0.7404 0.4495
C -1.8076 -1.9808 -0.8756
C 3.0348 1.3265 2.4915
H -1.9158 -1.9374 0.1986
O 3.5695 1.4765 3.7180
H -2.5084 -3.9883 -3.5208
C -1.1484 -0.9652 -1.5564
H -2.3089 0.3905 0.2486
C -1.4525 -2.1195 -3.6347
H 1.1617 1.9547 3.2578
C 1.5358 1.2200 2.5467
C -0.9633 -1.0272 -2.9325
C -2.1268 -3.1410 -2.9703
C -0.5716 1.1711 1.1939
H -0.4418 -0.2217 -3.4287
H 1.2917 0.2317 2.9399
O -0.6066 0.1240 -0.9112
O 1.5912 3.7152 1.3489
H -1.3111 -2.1704 -4.7048
C 1.1413 2.8244 0.6721
H 0.8299 3.0000 -0.3716
C -1.2387 0.5508 0.2221
C -2.3010 -3.0668 -1.5947
H 4.5256 1.5183 3.5918
H -1.1470 1.5663 2.0204
C 0.9108 1.4124 1.1773
H -2.8140 -3.8596 -1.0693

C=C(C)C(=C=O)C[N+](=O)[O-], C6H7NO3

Vibrational wavenumbers, cm⁻¹: 33, 61, 74, 110, 144, 188, 263, 315, 392, 440, 467, 504, 552, 580, 654, 706, 733, 800, 890, 907, 937, 981, 1026, 1070, 1167, 1234, 1323, 1363, 1382, 1406, 1423, 1457, 1481, 1493, 1506, 1623, 1681, 2182, 3031, 3092, 3098, 3141, 3156, 3166, 3246
Zero-point energy: 331.8 kJ/mol
Entropy at 298.15 K (vibrations below 60 cm^-1 counted as 60): 422.6 J/(mol K)
Rotational constants (GHz): 1.827, 1.055, 0.763

17
C=C(C)C(=C=O)C[N+](=O)[O-]
H -1.3767 0.0913 1.6912
O -0.9056 2.6079 -0.1822
C -1.0326 -1.2200 -0.7655
C 0.2034 -0.7936 -0.4748
H -1.1766 -1.9794 -1.5195
N -1.5043 1.7904 0.4907
H 2.1134 -1.7789 -0.4754
C 0.4349 0.2331 0.5480
C 1.6557 0.7130 0.7477
H 1.9460 -0.5214 -1.6972
O -2.7172 1.6873 0.5807
C 1.4161 -1.3240 -1.1809
H 1.1332 -2.0725 -1.9159
O 2.7211 1.1204 0.9441
H -1.9176 -0.8312 -0.2819
H -0.3192 1.4418 2.1604
C -0.6740 0.8358 1.3307